**Dissociation curves, calculated (gas phase, molecules kept rigid in the shapes that they have in contact, zero with the same shapes far apart, ±0.004 eV)**

**CSSCCl and ClC(Cl)Cl, S···Cl**

distance (Å)  interaction energy (eV)
3.30          -0.094
3.50          -0.189
3.70          -0.211
3.90          -0.199
4.10          -0.174
4.40          -0.134
4.70          -0.101
5.20          -0.061
5.70          -0.038
6.70          -0.017
7.70          -0.009
9.70          -0.003

**OB(O)OCCl and CS, H···S**

distance (Å)  interaction energy (eV)
2.08          -0.198
2.28          -0.317
2.48          -0.345
2.68          -0.328
2.88          -0.294
3.18          -0.234
3.48          -0.181
3.98          -0.116
4.48          -0.076
5.48          -0.035
6.48          -0.017
8.48          -0.006